Reaction energies, calculated (isolated molecules, 298.15 K, from a machine-learned potential, ±0.7 kcal/mol):

reaction	type	reaction enthalpy (kcal/mol)	Gibbs energy of reaction (kcal/mol)
CC(C)C(CO)OP(=O)(O)O ⇌ CC(C)C(C=O)OP(=O)(O)O + [H][H]	loss of hydrogen from the alcohol	20.2	11.4
NCc1ccc2ccc(C(N)=O)cc2n1 + ClCl ⇌ NC(=O)c1ccc2ccc(C(N)Cl)nc2c1 + Cl	chlorination of a saturated carbon	-34.5	-33.2
CC(=O)Oc1cncc(Br)c1 + ClCl ⇌ CC(=O)Oc1cnc(Cl)c(Br)c1 + Cl	chlorination of the aromatic ring	-28.2	-27.5
CSCNC(=O)NCC(C)=O + ClCl ⇌ CC(=O)CNC(=O)NCSCCl + Cl	chlorination of a saturated carbon	-26.1	-25.4